Reaction enthalpies from bond strengths (calculated, isolated molecules, 298.15 K, bond dissociation enthalpies in kJ/mol, ±1.8 kJ/mol):

C=C(N)C1CC1 + S -> NC(=CS)C1CC1 + [H][H]: ΔH 36.3 kJ/mol
  broken: C-H in C=C(N)C1CC1 471.9, S-H in S 380.5
  formed: C-S in NC(=CS)C1CC1 380.7, H-H in [H][H] 435.4

ClC1C=CC1 + CCl -> CC1C=CC1 + ClCl: ΔH 89.2 kJ/mol
  broken: C-Cl in ClC1C=CC1 319.9, C-Cl in CCl 349.7
  formed: C-C in CC1C=CC1 338.4, Cl-Cl in ClCl 242.0

CCCC=COC + O -> CO + CCC=COC: ΔH 62.6 kJ/mol
  broken: C-C in CCCC=COC 374.9, O-H in O 496.4
  formed: C-O in CO 384.1, C-H in CCC=COC 424.6